Calculated heats of reaction (isolated molecules, 298.15 K, ±0.6 kcal/mol)

{"reaction": "O=[N+]([O-])c1ccc(ON2CC2)cc1 + O (water) -> c1ccc(ON2CC2)cc1 + O[N+](=O)[O-] (nitric acid)", "reaction_enthalpy_kcal_per_mol": 32.5, "delta_g_kcal_per_mol": 30.9}
{"reaction": "OC1CCCN1Br -> BrN1C=CCC1 + O (water)", "reaction_enthalpy_kcal_per_mol": 12.6, "delta_g_kcal_per_mol": 1.2}
{"reaction": "C#CCN1C=CCC1Cl + Cl (hydrogen chloride) -> C#CCN1C=CCC1 + ClCl (chlorine)", "reaction_enthalpy_kcal_per_mol": 31.9, "delta_g_kcal_per_mol": 31.6}
{"reaction": "ClC1CC(N2C=CCC2)C1 + Cl (hydrogen chloride) -> C1=CN(C2CCC2)CC1 + ClCl (chlorine)", "reaction_enthalpy_kcal_per_mol": 31.5, "delta_g_kcal_per_mol": 31.1}
{"reaction": "C1CCN(C2CO2)C1 -> C1=CN(C2CO2)CC1 + [H][H] (hydrogen)", "reaction_enthalpy_kcal_per_mol": 24.8, "delta_g_kcal_per_mol": 16.5}
{"reaction": "Clc1ccc(CN2C=CCC2)cc1 + Cl (hydrogen chloride) -> C1=CN(Cc2ccccc2)CC1 + ClCl (chlorine)", "reaction_enthalpy_kcal_per_mol": 29.5, "delta_g_kcal_per_mol": 28.9}
{"reaction": "BrC1CCCN1Oc1ccccc1 -> C1=CN(Oc2ccccc2)CC1 + Br (hydrogen bromide)", "reaction_enthalpy_kcal_per_mol": 17.4, "delta_g_kcal_per_mol": 6.5}